Reaction energies (calculated, isolated molecules, 298.15 K, from a machine-learned potential, ±3 kJ/mol)

reaction	type	reaction enthalpy (kJ/mol)
CN(C)CC(=O)OCS + methane, C -> CC(=O)OCS + trimethylamine, CN(C)C	exchange of groups with methane	5
CN(C)CC(=O)OCS + methane, C -> CCN(C)C + O=COCS	exchange of groups with methane	34
CN(C)CC(=O)OCS + chlorine, ClCl -> CN(C)C(Cl)C(=O)OCS + hydrogen chloride, Cl	chlorination of a saturated carbon	-131
CN(C)CC(=O)OCS + chlorine, ClCl -> CN(C)CC(=O)OC(S)Cl + hydrogen chloride, Cl	chlorination of a saturated carbon	-106
CN(C)CC(=O)OCS + water, O -> CN(C)CC(=O)O + OCS	hydrolysis of the C(=O)-O bond	7